Calculated electron affinities of radicals (isolated molecules, 298.15 K, ±0.03 eV)

radical: anion | electron affinity (eV)
CC(=O)O[C]1CC(C(F)(F)F)OC1=O: CC(=O)O[C-]1CC(C(F)(F)F)OC1=O | 2.370
[CH2]C(=O)OC1CC(C(F)(F)F)OC1=O: [CH2-]C(=O)OC1CC(C(F)(F)F)OC1=O | 2.533